# Computed bond dissociation enthalpies of C=CN1CCC([N+](=O)[O-])CC1 (gas phase, 298.15 K, from a machine-learned potential, ±2 kJ/mol)

| bond | radicals formed | bond dissociation enthalpy (kJ/mol) |
| --- | --- | --- |
| C-N | vinyl radical ([CH]=C) + O=[N+]([O-])C1CC[N]CC1 | 408 |
| C-H | [CH]=CN1CCC([N+](=O)[O-])CC1 + hydrogen atom ([H]) | 470 |
| C-H | C=[C]N1CCC([N+](=O)[O-])CC1 + hydrogen atom ([H]) | 450 |
| C-H | C=CN1[CH]CC([N+](=O)[O-])CC1 + hydrogen atom ([H]) | 385 |
| C-H | C=CN1C[CH]C([N+](=O)[O-])CC1 + hydrogen atom ([H]) | 427 |
| C-H | C=CN1CC[C]([N+](=O)[O-])CC1 + hydrogen atom ([H]) | 395 |
| C-N | C=CN1CC[CH]CC1 + O=[N+][O-] | 261 |